Calculated bond strengths (isolated molecules, 298.15 K, some bonds left out, ±0.5 kcal/mol):

C=CNC(C(=O)O)C(=O)OC:

bond: radicals formed, bond dissociation enthalpy (kcal/mol)
C-N: C=C[NH] + COC(=O)[CH]C(=O)O, 63.5
C-C: C=CN[CH]C(=O)OC + O=[C]O, 68.5
C-C: C=CN[CH]C(=O)O + CO[C]=O, 69.0
C-H: C=CN[C](C(=O)O)C(=O)OC + hydrogen atom ([H]), 78.1
N-H: C=C[N]C(C(=O)O)C(=O)OC + hydrogen atom ([H]), 90.5
C-H: [CH2]OC(=O)C(NC=C)C(=O)O + hydrogen atom ([H]), 100.4
C-O: C=CNC([C]=O)C(=O)O + methoxy radical (C[O]), 100.5
C-N: vinyl radical ([CH]=C) + COC(=O)C([NH])C(=O)O, 101.6
C-O: C=CNC([C]=O)C(=O)OC + hydroxyl radical ([OH]), 108.8
C-H: C=[C]NC(C(=O)O)C(=O)OC + hydrogen atom ([H]), 109.0
C-H: [CH]=CNC(C(=O)O)C(=O)OC + hydrogen atom ([H]), 113.2

C=CNC(C(=O)O)c1ccc(C(F)(F)F)cc1:

C-N: C=C[NH] + O=C(O)[CH]c1ccc(C(F)(F)F)cc1, 57.4
C-C: C=CN[CH]c1ccc(C(F)(F)F)cc1 + O=[C]O, 72.1
C-H: C=CN[C](C(=O)O)c1ccc(C(F)(F)F)cc1 + hydrogen atom ([H]), 77.1
C-C: C=CN[CH]C(=O)O + FC(F)(F)c1cc[c]cc1, 82.0
N-H: C=C[N]C(C(=O)O)c1ccc(C(F)(F)F)cc1 + hydrogen atom ([H]), 89.9
C-N: vinyl radical ([CH]=C) + [NH]C(C(=O)O)c1ccc(C(F)(F)F)cc1, 102.4
C-H: C=[C]NC(C(=O)O)c1ccc(C(F)(F)F)cc1 + hydrogen atom ([H]), 109.2
C-O: C=CNC([C]=O)c1ccc(C(F)(F)F)cc1 + hydroxyl radical ([OH]), 110.4
C-C: C=CNC(C(=O)O)c1cc[c]cc1 + F[C](F)F, 110.7
C-H: [CH]=CNC(C(=O)O)c1ccc(C(F)(F)F)cc1 + hydrogen atom ([H]), 112.9
C-H: C=CNC(C(=O)O)c1[c]cc(C(F)(F)F)cc1 + hydrogen atom ([H]), 113.6
C-H: C=CNC(C(=O)O)c1c[c]c(C(F)(F)F)cc1 + hydrogen atom ([H]), 114.0
C-F: C=CNC(C(=O)O)c1ccc([C](F)F)cc1 + fluorine atom ([F]), 119.1

C=CNC(O)C(=O)O:

C-N: C=C[NH] + O=C(O)[CH]O, 59.5
C-O: C=CN[CH]C(=O)O + hydroxyl radical ([OH]), 76.6
C-H: C=CN[C](O)C(=O)O + hydrogen atom ([H]), 77.3
C-C: C=CN[CH]O + O=[C]O, 85.6
N-H: C=C[N]C(O)C(=O)O + hydrogen atom ([H]), 86.5
C-N: vinyl radical ([CH]=C) + [NH]C(O)C(=O)O, 99.8
O-H: C=CNC([O])C(=O)O + hydrogen atom ([H]), 107.8
C-H: C=[C]NC(O)C(=O)O + hydrogen atom ([H]), 109.2
C-O: C=CNC(O)[C]=O + hydroxyl radical ([OH]), 111.1
C-H: [CH]=CNC(O)C(=O)O + hydrogen atom ([H]), 113.4

C=CNC(S)C(=O)O:

C-S: C=CN[CH]C(=O)O + sulfanyl radical ([SH]), 52.6
C-N: C=C[NH] + O=C(O)[CH]S, 56.6
C-H: C=CN[C](S)C(=O)O + hydrogen atom ([H]), 77.0
C-C: C=CN[CH]S + O=[C]O, 79.6
S-H: C=CNC([S])C(=O)O + hydrogen atom ([H]), 88.3
N-H: C=C[N]C(S)C(=O)O + hydrogen atom ([H]), 88.4
C-N: vinyl radical ([CH]=C) + [NH]C(S)C(=O)O, 99.9
C-H: C=[C]NC(S)C(=O)O + hydrogen atom ([H]), 108.0
C-O: C=CNC(S)[C]=O + hydroxyl radical ([OH]), 109.9
C-H: [CH]=CNC(S)C(=O)O + hydrogen atom ([H]), 114.1

CC#CC(NC)C(=O)O:

C-N: CC#C[CH]C(=O)O + C[NH], 66.5
C-H: CC#C[C](NC)C(=O)O + hydrogen atom ([H]), 70.1
C-C: CC#C[CH]NC + O=[C]O, 72.6
C-N: CC#CC([NH])C(=O)O + methyl radical ([CH3]), 84.3
C-H: [CH2]C#CC(NC)C(=O)O + hydrogen atom ([H]), 91.8
C-H: [CH2]NC(C#CC)C(=O)O + hydrogen atom ([H]), 94.6
N-H: CC#CC([N]C)C(=O)O + hydrogen atom ([H]), 96.3
C-C: [C]#CC + CN[CH]C(=O)O, 100.3
C-O: CC#CC([C]=O)NC + hydroxyl radical ([OH]), 108.9
C-C: methyl radical ([CH3]) + [C]#CC(NC)C(=O)O, 126.3

CC#CC(Nc1ccc(F)cc1)C(=O)O:

C-N: CC#C[CH]C(=O)O + [NH]c1ccc(F)cc1, 54.2
C-H: CC#C[C](Nc1ccc(F)cc1)C(=O)O + hydrogen atom ([H]), 70.1
C-C: CC#C[CH]Nc1ccc(F)cc1 + O=[C]O, 70.2
N-H: CC#CC([N]c1ccc(F)cc1)C(=O)O + hydrogen atom ([H]), 86.6
C-H: [CH2]C#CC(Nc1ccc(F)cc1)C(=O)O + hydrogen atom ([H]), 90.9
C-C: [C]#CC + O=C(O)[CH]Nc1ccc(F)cc1, 98.3
C-N: CC#CC([NH])C(=O)O + Fc1cc[c]cc1, 101.2
C-O: CC#CC([C]=O)Nc1ccc(F)cc1 + hydroxyl radical ([OH]), 109.8
C-H: CC#CC(Nc1[c]cc(F)cc1)C(=O)O + hydrogen atom ([H]), 113.1
C-H: CC#CC(Nc1c[c]c(F)cc1)C(=O)O + hydrogen atom ([H]), 114.3
C-C: methyl radical ([CH3]) + [C]#CC(Nc1ccc(F)cc1)C(=O)O, 125.6
C-F: CC#CC(Nc1cc[c]cc1)C(=O)O + fluorine atom ([F]), 125.9

CC#CNC(C(=O)O)S(C)=O:

C-S: CC#CN[CH]C(=O)O + C[S]=O, 36.9
C-S: CC#CNC([S]=O)C(=O)O + methyl radical ([CH3]), 59.6
C-N: CC#C[NH] + CS(=O)[CH]C(=O)O, 66.6
C-H: CC#CN[C](C(=O)O)S(C)=O + hydrogen atom ([H]), 83.5
C-C: CC#CN[CH]S(C)=O + O=[C]O, 84.5
N-H: CC#C[N]C(C(=O)O)S(C)=O + hydrogen atom ([H]), 86.6
C-H: [CH2]C#CNC(C(=O)O)S(C)=O + hydrogen atom ([H]), 89.5
C-H: [CH2]S(=O)C(NC#CC)C(=O)O + hydrogen atom ([H]), 102.1
C-C: methyl radical ([CH3]) + [C]#CNC(C(=O)O)S(C)=O, 111.2
C-O: CC#CNC([C]=O)S(C)=O + hydroxyl radical ([OH]), 113.9
O-H: CC#CNC(C([O])=O)S(C)=O + hydrogen atom ([H]), 115.2
C-N: [C]#CC + CS(=O)C([NH])C(=O)O, 116.4

CC#CNC(C(=O)O)[N+](=O)[O-]:

C-N: CC#CN[CH]C(=O)O + O=[N+][O-], 37.6
C-N: CC#C[NH] + O=C(O)[CH][N+](=O)[O-], 66.2
C-C: CC#CN[CH][N+](=O)[O-] + O=[C]O, 71.3
C-H: CC#CN[C](C(=O)O)[N+](=O)[O-] + hydrogen atom ([H]), 86.0
N-H: CC#C[N]C(C(=O)O)[N+](=O)[O-] + hydrogen atom ([H]), 88.7
C-H: [CH2]C#CNC(C(=O)O)[N+](=O)[O-] + hydrogen atom ([H]), 90.1
C-O: CC#CNC([C]=O)[N+](=O)[O-] + hydroxyl radical ([OH]), 110.2
O-H: CC#CNC(C([O])=O)[N+](=O)[O-] + hydrogen atom ([H]), 112.6
C-C: methyl radical ([CH3]) + [C]#CNC(C(=O)O)[N+](=O)[O-], 114.3
C-N: [C]#CC + [NH]C(C(=O)O)[N+](=O)[O-], 117.8